## Geometry and vibrations, calculated (gas phase, Å, at the energy minimum)

### CCCBNC(C)=O, C5H12BNO

20
CCCBNC(C)=O C5H12BNO
B -0.21 -0.37 0.44
C -0.59 1.58 2.04
C 0.17 -1.54 -1.83
C -0.82 -1.24 -0.71
H 1.32 -0.49 -3.36
H -1.14 -2.18 -0.25
H 0.82 0.40 3.14
H 0.86 2.15 3.46
O -1.36 2.45 2.37
H -0.22 0.27 -2.96
H -1.85 0.94 0.64
C 0.75 1.39 2.69
H 1.04 -2.06 -1.42
C 0.63 -0.27 -2.54
H -0.28 -2.22 -2.56
H 1.55 1.47 1.96
H 0.88 -0.60 0.88
H -1.73 -0.78 -1.12
N -0.93 0.71 1.00
H 1.13 0.40 -1.85

Harmonic vibrations (cm^-1): 32, 64, 124, 139, 154, 192, 239, 305, 327, 400, 501, 556, 586, 684, 787, 824, 848, 893, 917, 956, 1015, 1048, 1067, 1083, 1093, 1147, 1222, 1238, 1292, 1320, 1363, 1376, 1413, 1419, 1452, 1476, 1490, 1499, 1503, 1509, 1514, 1780, 2625, 2999, 3026, 3034, 3047, 3064, 3071, 3099, 3113, 3138, 3178, 3559
Zero-point energy: 453.4 kJ/mol
Entropy at 298.15 K (vibrations below 60 cm^-1 counted as 60): 409.3 J/(mol K)
Rotational constants (GHz): 4.389, 0.804, 0.786

### CCCB[SiH3], C3H11BSi

16
CCCB[SiH3] C3H11BSi
C -0.89 -0.73 1.49
H -1.52 -0.38 2.30
Si 1.72 1.45 -0.22
C -0.50 -0.72 -1.00
H 0.13 -0.39 1.69
H -0.51 -1.82 -1.05
H 2.21 2.40 -1.25
H 0.79 2.18 0.66
B 0.96 -0.18 -1.13
H -0.92 -0.41 -1.98
H -2.41 -0.53 -0.02
C -1.38 -0.22 0.14
H -1.38 0.87 0.14
H -0.88 -1.82 1.51
H 1.69 -0.75 -1.88
H 2.89 1.04 0.59

Harmonic vibrations (cm^-1): 47, 86, 132, 172, 238, 307, 422, 452, 503, 544, 682, 793, 828, 838, 907, 928, 951, 966, 1009, 1035, 1112, 1159, 1221, 1278, 1351, 1375, 1404, 1419, 1498, 1507, 1513, 2219, 2224, 2237, 2585, 2935, 3026, 3032, 3039, 3071, 3098, 3116
Zero-point energy: 342.5 kJ/mol
Entropy at 298.15 K (vibrations below 60 cm^-1 counted as 60): 367.8 J/(mol K)
Rotational constants (GHz): 5.672, 2.079, 1.726

### CN(C)BCB(O)O, C3H11B2NO2

19
CN(C)BCB(O)O C3H11B2NO2
N -0.45 -0.48 -0.99
C -0.08 -1.77 -0.43
H -1.79 0.40 -2.32
H 0.71 -1.66 0.30
H 1.92 1.77 0.11
C -1.55 -0.58 -1.93
H -2.43 -1.00 -1.45
H 0.23 0.04 3.40
H 0.41 2.90 1.76
O 0.31 2.15 2.35
B 0.77 0.98 1.80
O 0.64 -0.15 2.56
H -0.30 1.70 -1.20
H -0.94 -2.23 0.05
H 2.03 0.02 0.30
C 1.36 0.87 0.35
B 0.16 0.73 -0.68
H 0.26 -2.44 -1.22
H -1.28 -1.24 -2.76

Harmonic vibrations (cm^-1): 39, 59, 75, 158, 197, 240, 268, 348, 372, 409, 444, 476, 522, 576, 656, 752, 777, 875, 890, 962, 1019, 1037, 1049, 1084, 1103, 1124, 1130, 1186, 1217, 1278, 1355, 1413, 1447, 1452, 1478, 1492, 1495, 1506, 1513, 1571, 2571, 3014, 3019, 3050, 3066, 3072, 3106, 3149, 3169, 3850, 3895
Zero-point energy: 418.7 kJ/mol
Entropy at 298.15 K (vibrations below 60 cm^-1 counted as 60): 409.6 J/(mol K)
Rotational constants (GHz): 3.500, 1.090, 0.969

### CN(C)BCCO, C4H12BNO

19
CN(C)BCCO C4H12BNO
H 0.33 2.64 -1.08
C 1.93 1.46 0.69
H 0.47 -2.82 -0.59
H -2.32 -2.63 -0.53
H 2.49 1.96 -0.11
N 0.64 1.01 0.21
H 1.05 -1.10 0.65
B 0.25 -0.32 0.21
H -1.30 -0.54 -1.35
H 2.51 0.61 1.05
O -0.40 -3.05 -0.92
H -0.38 2.82 0.52
H -1.96 -0.31 0.25
H 1.81 2.18 1.50
C -1.35 -2.32 -0.16
H -1.13 1.73 -0.66
C -1.16 -0.81 -0.30
H -1.30 -2.61 0.90
C -0.18 2.10 -0.28

Harmonic vibrations (cm^-1): 44, 105, 155, 173, 198, 247, 269, 348, 359, 404, 444, 492, 674, 843, 896, 910, 1001, 1026, 1083, 1089, 1106, 1129, 1151, 1185, 1201, 1236, 1276, 1342, 1385, 1422, 1440, 1450, 1467, 1494, 1498, 1507, 1512, 1525, 1576, 2541, 3004, 3007, 3016, 3020, 3052, 3069, 3074, 3098, 3150, 3155, 3834
Zero-point energy: 440.7 kJ/mol
Entropy at 298.15 K (vibrations below 60 cm^-1 counted as 60): 387.9 J/(mol K)
Rotational constants (GHz): 5.585, 1.157, 1.020

### CN(C)BCCc1ccccc1, C10H16BN

28
CN(C)BCCc1ccccc1 C10H16BN
H -0.28 1.12 -1.53
H -1.09 0.28 3.12
H 1.77 2.23 1.29
H -0.27 -2.90 -1.23
C 1.02 -1.19 -1.60
C -0.45 -0.86 1.42
H -2.31 -1.48 -1.33
C 0.27 1.75 -0.85
H 0.32 -0.72 -2.28
H -0.34 1.93 0.03
C 0.24 -2.13 -0.65
H 2.95 -0.54 -0.32
C 2.32 1.99 0.38
H 3.25 1.49 0.64
C -2.04 -1.09 -0.36
C -1.36 -0.10 2.14
H 1.68 -1.82 -2.22
H 0.46 2.71 -1.34
H 0.53 -1.07 1.84
C -2.95 -0.33 0.36
B 1.91 -0.17 -0.78
C -2.61 0.18 1.61
N 1.53 1.13 -0.48
H -3.32 0.77 2.17
H 0.93 -2.64 0.02
C -0.77 -1.37 0.16
H -3.93 -0.13 -0.06
H 2.56 2.93 -0.13

Harmonic vibrations (cm^-1): 41, 57, 71, 103, 119, 180, 210, 259, 302, 340, 348, 383, 412, 427, 476, 501, 564, 629, 711, 736, 764, 800, 840, 860, 899, 911, 936, 986, 991, 1003, 1015, 1019, 1050, 1078, 1087, 1103, 1128, 1142, 1171, 1180, 1186, 1198, 1211, 1236, 1269, 1315, 1338, 1360, 1364, 1445, 1458, 1481, 1487, 1490, 1494, 1502, 1504, 1510, 1532, 1572, 1631, 1652, 2562, 3011, 3018, 3027, 3034, 3065, 3071, 3072, 3082, 3148, 3165, 3167, 3169, 3182, 3191, 3204
Zero-point energy: 641.4 kJ/mol
Entropy at 298.15 K (vibrations below 60 cm^-1 counted as 60): 458.1 J/(mol K)
Rotational constants (GHz): 1.324, 0.735, 0.596

### CN(C)BCN, C3H11BN2

17
CN(C)BCN C3H11BN2
C 1.55 0.05 -0.91
H -2.98 0.85 0.75
N 0.67 -0.62 0.03
C -1.17 1.23 -0.11
H 1.10 0.96 -1.28
H -0.42 2.03 -0.03
H -2.86 2.37 0.19
H 0.52 -2.32 1.21
H 1.77 -0.60 -1.76
B -0.56 -0.13 0.43
H 1.40 -2.56 -0.31
C 1.22 -1.87 0.52
H 2.50 0.31 -0.43
H -1.19 -0.79 1.20
H -1.37 1.13 -1.19
N -2.35 1.63 0.66
H 2.17 -1.70 1.03

Harmonic vibrations (cm^-1): 70, 147, 178, 190, 224, 275, 322, 353, 418, 480, 673, 839, 864, 949, 974, 1070, 1084, 1103, 1129, 1142, 1186, 1208, 1270, 1280, 1385, 1449, 1467, 1489, 1494, 1499, 1506, 1513, 1578, 1661, 2581, 2933, 3013, 3017, 3029, 3066, 3070, 3149, 3151, 3508, 3596
Zero-point energy: 398.2 kJ/mol
Entropy at 298.15 K (vibrations below 60 cm^-1 counted as 60): 363.9 J/(mol K)
Rotational constants (GHz): 7.764, 1.737, 1.463